# Computed proton affinities (isolated molecules, 298.15 K, ±2 kJ/mol)

## COC(=O)C1CCCC(C(C)(C)C)N1

{"ion_formed": "COC(=O)C1CCCC(C(C)(C)C)[NH2+]1", "atom": "N", "proton_affinity_kj_per_mol": 978.3}

## COC(=O)C1CCCC(C(N)=O)N1

{"ion_formed": "COC(=O)C1CCCC(C(N)=O)[NH2+]1", "atom": "N", "proton_affinity_kj_per_mol": 951.2}
{"ion_formed": "COC(=O)C1CCCC(C(N)=[OH+])N1", "atom": "O", "proton_affinity_kj_per_mol": 932.0}
{"ion_formed": "COC(=[OH+])C1CCCC(C(N)=O)N1", "atom": "O", "proton_affinity_kj_per_mol": 892.8}